**Enthalpies of isomers (calculated, gas phase, 298.15 K, machine-learned potential, ±0.011 eV)**

C6H10ClNO

isomer: relative enthalpy (eV)
CC(=O)N/C=C\CCCl: 0.000
CC(=O)N/C=C/CCCl: 0.023

C11H19NO3

CC(=O)N[C@H](CO)[C@@H]1C[C@H]2CC[C@H]2CO1: 0.000
CC(=O)N[C@H](CO)[C@H]1C[C@@H]2CC[C@@H]2CO1: 0.044
CC(=O)N[C@H](CO)[C@H]1C[C@H]2CC[C@@H]2CO1: 0.252
CC(=O)N[C@H](CO)[C@H]1C[C@@H]2CC[C@H]2CO1: 0.395

C5H7NOS

CC(=O)/N=C/C=C\S: 0.000
CS[C@H](O)/C=C/C#N: 0.233
CSC=C=CC(N)=O: 0.339
NC(=O)CC#CCS: 0.397
CC(=O)NC=C=CS: 0.548
N#CCCO/C=C\S: 0.592
C[S@](=O)/C=C/CC#N: 0.884
C#CC/N=C/[S@](C)=O: 2.770

C14H19F2O2PS

CP(C)[C@]1(Sc2ccccc2)C[C@@]1(CO)C(F)(F)CO: 0.000
CP(C)[C@]1(Sc2ccccc2)C[C@]1(CO)C(F)(F)CO: 0.041

C15H27BN3O3P

COC[P@](C)c1cc(B(O)O)ccc1N[C@H]1CC[C@@](N)(CN)C1: 0.000
COC[P@](C)c1cc(B(O)O)ccc1N[C@@H]1CC[C@](N)(CN)C1: 0.028
COC[P@](C)c1cc(B(O)O)ccc1N[C@H]1CC[C@](N)(CN)C1: 0.064
COC[P@](C)c1cc(B(O)O)ccc1N[C@@H]1CC[C@@](N)(CN)C1: 0.098

C8H11N

C=C[C@H]1CC[C@@H](C#N)C1: 0.000
C=C[C@H]1CC[C@H](C#N)C1: 0.003

C14H16O4

COc1ccc(CC(=O)/C=C(\O)CC(C)=O)cc1: 0.000
COc1ccc(CC(=O)/C=C(/O)CC(C)=O)cc1: 0.258

C7H15NS

CN[C@H]1CCCC[C@H]1S: 0.000
CN[C@H]1CCCC[C@@H]1S: 0.004